## Reaction energies, computed (gas phase, 298.15 K, ±0.8 kcal/mol)

| reaction | type | heat of reaction (kcal/mol) | Gibbs energy of reaction (kcal/mol) | log10 K |
| --- | --- | --- | --- | --- |
| O=[N+]([O-])c1cc(O)nc(Cl)n1 + O[N+](=O)[O-] -> O=[N+]([O-])c1nc(Cl)nc(O)c1[N+](=O)[O-] + O | nitration of the aromatic ring with nitric acid | -16.6 | -14.7 | 10.8 |
| O=[N+]([O-])c1cc(O)nc(Cl)n1 + 3 [H][H] -> Nc1cc(O)nc(Cl)n1 + 2 O | reduction of the nitro group with hydrogen | -125.0 | -121.7 | 89.2 |
| O=[N+]([O-])c1cc(O)nc(Cl)n1 + ClCl -> O=[N+]([O-])c1nc(Cl)nc(O)c1Cl + Cl | chlorination of the aromatic ring | -21.0 | -20.8 | 15.2 |
| C=Cc1cc2c(c(F)c1CC)SCCC2 + Br -> CCc1c(C(C)Br)cc2c(c1F)SCCC2 | addition of hydrogen bromide to the C=C bond | -16.8 | -5.6 | 4.1 |
| C=Cc1cc2c(c(F)c1CC)SCCC2 + O[N+](=O)[O-] -> C=Cc1c(CC)c(F)c2c(c1[N+](=O)[O-])CCCS2 + O | nitration of the aromatic ring with nitric acid | -25.6 | -24.3 | 17.8 |
| C=Cc1cc2c(c(F)c1CC)SCCC2 + Cl -> CCc1c(C(C)Cl)cc2c(c1F)SCCC2 | addition of hydrogen chloride to the C=C bond | -14.0 | -3.0 | 2.2 |
| C=Cc1cc2c(c(F)c1CC)SCCC2 + OO -> C=Cc1cc2c(c(F)c1CC)S(=O)CCC2 + O | oxidation of the sulfur atom with hydrogen peroxide | -47.7 | -46.1 | 33.8 |
| CS(=O)(=O)c1ccnc([N+](=O)[O-])c1 + ClCl -> CS(=O)(=O)c1cc(Cl)nc([N+](=O)[O-])c1 + Cl | chlorination of the aromatic ring | -28.4 | -27.8 | 20.4 |
| CS(=O)(=O)c1ccnc([N+](=O)[O-])c1 + O[N+](=O)[O-] -> CS(=O)(=O)c1cc([N+](=O)[O-])nc([N+](=O)[O-])c1 + O | nitration of the aromatic ring with nitric acid | -23.5 | -22.1 | 16.2 |
| CS(=O)(=O)c1ccnc([N+](=O)[O-])c1 + ClCl -> O=[N+]([O-])c1cc(S(=O)(=O)CCl)ccn1 + Cl | chlorination of a saturated carbon | -22.5 | -21.8 | 16.0 |
| CS(=O)(=O)c1ccnc([N+](=O)[O-])c1 + 3 [H][H] -> CS(=O)(=O)c1ccnc(N)c1 + 2 O | reduction of the nitro group with hydrogen | -120.8 | -117.5 | 86.1 |
| CC(C)(C)C1CCC(c2ccc(Cl)cc2)C1=O + ClCl -> CC(C)(C)C1CCC(c2ccc(Cl)c(Cl)c2)C1=O + Cl | chlorination of the aromatic ring | -27.6 | -26.7 | 19.6 |
| CC(C)(C)C1CCC(c2ccc(Cl)cc2)C1=O + C#N -> CC(C)(C)C1CCC(c2ccc(Cl)cc2)C1(O)C#N | addition of hydrogen cyanide to the carbonyl group | -9.2 | 1.9 | -1.4 |
| CC(C)(C)C1CCC(c2ccc(Cl)cc2)C1=O + C -> CC(C)C + CC1CCC(c2ccc(Cl)cc2)C1=O | exchange of groups with methane | 3.8 | 0.9 | -0.7 |
| CC(C)(C)C1CCC(c2ccc(Cl)cc2)C1=O + C -> CC + CC(C)C1CCC(c2ccc(Cl)cc2)C1=O | exchange of groups with methane | 4.3 | 2.6 | -1.9 |
| CN(C)c1ccc(C=O)nc1 + CO -> COC(O)c1ccc(N(C)C)cn1 | addition of methanol to the carbonyl group | -9.2 | 3.7 | -2.7 |
| CN(C)c1ccc(C=O)nc1 + NO -> CN(C)c1ccc(C=NO)nc1 + O | oxime formation | -12.0 | -10.6 | 7.8 |
| CN(C)c1ccc(C=O)nc1 + ClCl -> CN(C)c1cnc(C=O)cc1Cl + Cl | chlorination of the aromatic ring | -26.0 | -24.8 | 18.1 |
| CN(C)c1ccc(C=O)nc1 + O -> CN(C)c1ccc(C(O)O)nc1 | hydration of the carbonyl group | -4.2 | 7.2 | -5.3 |
| Cc1ccc(N(C)C)nc1 + O[N+](=O)[O-] -> Cc1ccc(N(C)C)nc1[N+](=O)[O-] + O | nitration of the aromatic ring with nitric acid | -29.6 | -27.9 | 20.5 |
| Cc1ccc(N(C)C)nc1 + ClCl -> Cc1ccc(N(C)C)nc1Cl + Cl | chlorination of the aromatic ring | -32.5 | -31.5 | 23.1 |
| Cc1ccc(N(C)C)nc1 + ClCl -> Cc1cnc(N(C)C)cc1Cl + Cl | chlorination of the aromatic ring | -30.9 | -30.0 | 22.0 |
| Cc1ccc(N(C)C)nc1 + ClCl -> Cc1ccc(N(C)CCl)nc1 + Cl | chlorination of a saturated carbon | -33.4 | -32.4 | 23.7 |
| Cc1ccc2cc(C)c(S(N)(=O)=O)cc2c1 + O[N+](=O)[O-] -> Cc1ccc2c([N+](=O)[O-])c(C)c(S(N)(=O)=O)cc2c1 + O | nitration of the aromatic ring with nitric acid | -24.8 | -23.8 | 17.4 |
| Cc1ccc2cc(C)c(S(N)(=O)=O)cc2c1 + ClCl -> Cc1cc2cc(S(N)(=O)=O)c(C)cc2cc1Cl + Cl | chlorination of the aromatic ring | -29.7 | -28.8 | 21.1 |
| Cc1ccc2cc(C)c(S(N)(=O)=O)cc2c1 + ClCl -> Cc1ccc2cc(CCl)c(S(N)(=O)=O)cc2c1 + Cl | chlorination of a saturated carbon | -26.8 | -26.0 | 19.0 |
| Cc1ccc2cc(C)c(S(N)(=O)=O)cc2c1 + O[N+](=O)[O-] -> Cc1ccc2cc(C)c(S(N)(=O)=O)c([N+](=O)[O-])c2c1 + O | nitration of the aromatic ring with nitric acid | -20.4 | -17.9 | 13.1 |
| C=CCNC=COC(C)=O + ClCl -> C=CC(Cl)NC=COC(C)=O + Cl | chlorination of a saturated carbon | -33.0 | -32.5 | 23.8 |
| C=CCNC=COC(C)=O + [H][H] -> CCCNC=COC(C)=O | hydrogenation of the C=C bond | -30.5 | -22.1 | 16.2 |
| C=CCNC=COC(C)=O + Cl -> CC(=O)OC=CNCC(C)Cl | addition of hydrogen chloride to the C=C bond | -17.0 | -6.3 | 4.6 |
| C=CCNC=COC(C)=O + Cl -> C=CCNCC(Cl)OC(C)=O | addition of hydrogen chloride to the C=C bond | -10.2 | 0.9 | -0.7 |
| CC(=O)Nc1ncc(S(C)(=O)=O)cn1 + C -> CC + CS(=O)(=O)c1cnc(NC=O)nc1 | exchange of groups with methane | 7.3 | 6.3 | -4.6 |
| CC(=O)Nc1ncc(S(C)(=O)=O)cn1 + ClCl -> CC(=O)Nc1ncc(S(C)(=O)=O)c(Cl)n1 + Cl | chlorination of the aromatic ring | -28.1 | -27.0 | 19.8 |
| CC(=O)Nc1ncc(S(C)(=O)=O)cn1 + ClCl -> CC(=O)Nc1ncc(S(=O)(=O)CCl)cn1 + Cl | chlorination of a saturated carbon | -23.2 | -22.4 | 16.4 |
| CC(=O)Nc1ncc(S(C)(=O)=O)cn1 + O -> CC(=O)O + CS(=O)(=O)c1cnc(N)nc1 | hydrolysis of the C(=O)-N bond | -4.6 | -6.9 | 5.0 |
| CSC(=O)Cc1ccc(C#N)cc1 + C -> CSC(C)=O + Cc1ccc(C#N)cc1 | exchange of groups with methane | 1.5 | -2.2 | 1.6 |
| CSC(=O)Cc1ccc(C#N)cc1 + O -> CSC(=O)Cc1ccc(C(N)=O)cc1 | addition of water to the C≡N bond | -17.5 | -6.1 | 4.5 |
| CSC(=O)Cc1ccc(C#N)cc1 + ClCl -> N#Cc1ccc(CC(=O)SCCl)cc1 + Cl | chlorination of a saturated carbon | -24.7 | -23.6 | 17.3 |
| CSC(=O)Cc1ccc(C#N)cc1 + ClCl -> CSC(=O)Cc1ccc(C#N)cc1Cl + Cl | chlorination of the aromatic ring | -28.3 | -27.5 | 20.1 |
| O=C(O)CC=NCO + C -> CCC=NCO + O=CO | exchange of groups with methane | 9.1 | 6.7 | -4.9 |
| O=C(O)CC=NCO + CO -> COC(=O)CC=NCO + O | esterification with methanol | -4.3 | -3.5 | 2.6 |
| O=C(O)CC=NCO + C -> CC(=O)O + CC=NCO | exchange of groups with methane | 1.2 | -1.7 | 1.2 |
| O=C(O)CC=NCO + CN -> CNC(=O)CC=NCO + O | condensation of the acid with methylamine | -6.3 | -6.3 | 4.6 |
| NNC1CCN1CCc1cnc2ccccc2n1 + O[N+](=O)[O-] -> NNC1CCN1CCc1cnc2ccc([N+](=O)[O-])cc2n1 + O | nitration of the aromatic ring with nitric acid | -27.5 | -26.1 | 19.2 |
| NNC1CCN1CCc1cnc2ccccc2n1 + ClCl -> NNC1CCN1CCc1cnc2ccc(Cl)cc2n1 + Cl | chlorination of the aromatic ring | -28.8 | -28.0 | 20.5 |
| NNC1CCN1CCc1cnc2ccccc2n1 + ClCl -> NNC1(Cl)CCN1CCc1cnc2ccccc2n1 + Cl | chlorination of a saturated carbon | -33.0 | -32.8 | 24.1 |
| NNC1CCN1CCc1cnc2ccccc2n1 + C -> CCN1CCC1NN + Cc1cnc2ccccc2n1 | exchange of groups with methane | 4.2 | 0.0 | -0.0 |